Calculated dissociation curves (isolated molecules, molecules kept rigid in the shapes that they have in contact, zero with the same shapes far apart, ±0.4 kJ/mol)

**CF and CP, C···P**

distance (Å): energy (kJ/mol)
3.28: -3
3.48: -8
3.68: -9
3.88: -9
4.08: -8
4.38: -6
4.68: -4
5.18: -3
5.68: -2
6.68: -1
7.68: 0
9.68: 0

**S[C@@H]1C=CC1 and c1ccccc1, S···C**

3.24: -8
3.44: -15
3.64: -17
3.84: -16
4.04: -14
4.34: -11
4.64: -8
5.14: -5
5.64: -3
6.64: -1
7.64: -1
9.64: 0

**O/C=C/CCO and OC=O, O···H**

1.30: -13
1.50: -45
1.70: -52
1.90: -48
2.10: -41
2.40: -31
2.70: -22
3.20: -13
3.70: -8
4.70: -3
5.70: -2
7.70: -1

**CC(Br)Br and COC=O, Br···O**

3.22: -13
3.42: -19
3.62: -21
3.82: -20
4.02: -18
4.32: -14
4.62: -11
5.12: -7
5.62: -4
6.62: -2
7.62: -1
9.62: 0